Bond strengths, computed (gas phase, 298.15 K, from a machine-learned potential, ±2 kJ/mol):

CCC1C=CCCC1c1ccc(Cl)cc1:

| bond | radicals formed | bond dissociation enthalpy (kJ/mol) |
| --- | --- | --- |
| C-C | methyl radical, [CH3] + [CH2]C1C=CCCC1c1ccc(Cl)cc1 | 375 |
| C-C | ethyl radical, [CH2]C + Clc1ccc(C2[CH]C=CCC2)cc1 | 304 |
| C-C | CCC1[CH]CCC=C1 + Clc1cc[c]cc1 | 432 |
| C-Cl | CCC1C=CCCC1c1cc[c]cc1 + chlorine atom, [Cl] | 407 |
| C-H | [CH2]CC1C=CCCC1c1ccc(Cl)cc1 + hydrogen atom, [H] | 421 |
| C-H | C[CH]C1C=CCCC1c1ccc(Cl)cc1 + hydrogen atom, [H] | 412 |
| C-H | CC[C]1C=CCCC1c1ccc(Cl)cc1 + hydrogen atom, [H] | 343 |
| C-H | CCC1[C]=CCCC1c1ccc(Cl)cc1 + hydrogen atom, [H] | 455 |
| C-H | CCC1C=[C]CCC1c1ccc(Cl)cc1 + hydrogen atom, [H] | 458 |
| C-H | CCC1C=C[CH]CC1c1ccc(Cl)cc1 + hydrogen atom, [H] | 351 |
| C-H | CCC1C=CC[CH]C1c1ccc(Cl)cc1 + hydrogen atom, [H] | 414 |
| C-H | CCC1C=CCC[C]1c1ccc(Cl)cc1 + hydrogen atom, [H] | 369 |
| C-H | CCC1C=CCCC1c1[c]cc(Cl)cc1 + hydrogen atom, [H] | 471 |
| C-H | CCC1C=CCCC1c1c[c]c(Cl)cc1 + hydrogen atom, [H] | 478 |

CCC1C=CCCC1c1ccco1:

| bond | radicals formed | bond dissociation enthalpy (kJ/mol) |
| --- | --- | --- |
| C-C | methyl radical, [CH3] + [CH2]C1C=CCCC1c1ccco1 | 374 |
| C-C | ethyl radical, [CH2]C + [CH]1C=CCCC1c1ccco1 | 305 |
| C-C | CCC1[CH]CCC=C1 + [c]1ccco1 | 468 |
| C-H | [CH2]CC1C=CCCC1c1ccco1 + hydrogen atom, [H] | 421 |
| C-H | C[CH]C1C=CCCC1c1ccco1 + hydrogen atom, [H] | 412 |
| C-H | CC[C]1C=CCCC1c1ccco1 + hydrogen atom, [H] | 343 |
| C-H | CCC1[C]=CCCC1c1ccco1 + hydrogen atom, [H] | 455 |
| C-H | CCC1C=[C]CCC1c1ccco1 + hydrogen atom, [H] | 458 |
| C-H | CCC1C=C[CH]CC1c1ccco1 + hydrogen atom, [H] | 351 |
| C-H | CCC1C=CC[CH]C1c1ccco1 + hydrogen atom, [H] | 416 |
| C-H | CCC1C=CCC[C]1c1ccco1 + hydrogen atom, [H] | 351 |
| C-H | CCC1C=CCCC1c1[c]cco1 + hydrogen atom, [H] | 502 |
| C-H | CCC1C=CCCC1c1c[c]co1 + hydrogen atom, [H] | 501 |
| C-H | CCC1C=CCCC1c1cc[c]o1 + hydrogen atom, [H] | 500 |